Bond lengths and angles, computed (isolated molecules, atoms numbered as in the SMILES, hydrogens last):

**C#Cc1cc(Br)cc(C(N)=O)c1**

bond: length (Å)
C1#C2: 1.207
C2-C3: 1.430
C3:C4: 1.397
C4:C5: 1.388
C5-Br6: 1.886
C5:C7: 1.385
C7:C8: 1.394
C8-C9: 1.499
C9-N10: 1.364
C9=O11: 1.215
C8:C12: 1.391
C12:C3: 1.398

angle: value (degrees)
C1-C2-C3: 179.8
C2-C3-C4: 120.0
C2-C3-C12: 120.3
C4-C3-C12: 119.7
C3-C4-C5: 119.2
C4-C5-Br6: 119.0
C4-C5-C7: 121.6
Br6-C5-C7: 119.4
C5-C7-C8: 119.0
C7-C8-C9: 116.9
C7-C8-C12: 120.3
C9-C8-C12: 122.8
C8-C9-N10: 116.0
C8-C9-O11: 121.5

**C#Cc1cc(C(C)=O)cc(S(C)(=O)=O)c1**

bond: length (Å)
C1#C2: 1.206
C2-C3: 1.430
C3:C4: 1.395
C4:C5: 1.394
C5-C6: 1.500
C6-C7: 1.505
C6=O8: 1.213
C5:C9: 1.393
C9:C10: 1.390
C10-S11: 1.768
S11-C12: 1.767
S11=O13: 1.432
S11=O14: 1.433
C10:C15: 1.387
C15:C3: 1.399

angle: value (degrees)
C1-C2-C3: 179.7
C2-C3-C4: 120.6
C2-C3-C15: 120.1
C4-C3-C15: 119.4
C3-C4-C5: 120.9
C4-C5-C6: 118.3
C4-C5-C9: 119.7
C6-C5-C9: 122.0
C5-C6-C7: 118.4
C5-C6-O8: 120.0
C7-C6-O8: 121.6
C5-C9-C10: 119.1
C9-C10-S11: 119.2
C9-C10-C15: 121.7

**C#Cc1cc(C=C)cc(CN)c1**

bond: length (Å)
C1#C2: 1.207
C2-C3: 1.432
C3:C4: 1.392
C4:C5: 1.398
C5-C6: 1.469
C6=C7: 1.336
C5:C8: 1.395
C8:C9: 1.395
C9-C10: 1.507
C10-N11: 1.462
C9:C12: 1.387
C12:C3: 1.402

angle: value (degrees)
C1-C2-C3: 179.6
C2-C3-C4: 120.3
C2-C3-C12: 119.9
C4-C3-C12: 119.8
C3-C4-C5: 120.5
C4-C5-C6: 122.6
C4-C5-C8: 118.7
C6-C5-C8: 118.7
C5-C6-C7: 126.6
C5-C8-C9: 121.5
C8-C9-C10: 120.4
C8-C9-C12: 119.1
C10-C9-C12: 120.5
C9-C10-N11: 111.0

**C#Cc1cc(C=C)cc(OC)c1**

bond: length (Å)
C1#C2: 1.207
C2-C3: 1.432
C3:C4: 1.388
C4:C5: 1.401
C5-C6: 1.469
C6=C7: 1.336
C5:C8: 1.389
C8:C9: 1.397
C9-O10: 1.357
O10-C11: 1.415
C9:C12: 1.387
C12:C3: 1.405

angle: value (degrees)
C1-C2-C3: 179.7
C2-C3-C4: 120.1
C2-C3-C12: 119.1
C4-C3-C12: 120.8
C3-C4-C5: 120.1
C4-C5-C6: 122.6
C4-C5-C8: 119.0
C6-C5-C8: 118.4
C5-C6-C7: 126.4
C5-C8-C9: 121.0
C8-C9-O10: 115.6
C8-C9-C12: 120.1
O10-C9-C12: 124.3
C9-O10-C11: 116.8

**C#Cc1cc(C=O)cc(-c2ccccc2)c1**

bond: length (Å)
C1#C2: 1.207
C2-C3: 1.431
C3:C4: 1.397
C4:C5: 1.389
C5-C6: 1.480
C6=O7: 1.209
C5:C8: 1.394
C8:C9: 1.392
C9-C10: 1.479
C10:C11: 1.397
C11:C12: 1.389
C12:C13: 1.390
C13:C14: 1.390
C14:C15: 1.389
C9:C16: 1.399
C16:C3: 1.396
C15:C10: 1.397

angle: value (degrees)
C1-C2-C3: 180.0
C2-C3-C4: 120.5
C2-C3-C16: 120.2
C4-C3-C16: 119.3
C3-C4-C5: 119.7
C4-C5-C6: 119.2
C4-C5-C8: 120.7
C6-C5-C8: 120.2
C5-C6-O7: 124.2
C5-C8-C9: 120.4
C8-C9-C10: 121.0
C8-C9-C16: 118.6
C10-C9-C16: 120.4
C9-C10-C11: 120.5

**C#Cc1cc(CO)cc(OC)c1**

bond: length (Å)
C1#C2: 1.207
C2-C3: 1.431
C3:C4: 1.403
C4:C5: 1.384
C5-C6: 1.506
C6-O7: 1.419
C5:C8: 1.399
C8:C9: 1.389
C9-O10: 1.357
O10-C11: 1.415
C9:C12: 1.397
C12:C3: 1.389

angle: value (degrees)
C1-C2-C3: 179.4
C2-C3-C4: 120.0
C2-C3-C12: 120.1
C4-C3-C12: 119.9
C3-C4-C5: 119.9
C4-C5-C6: 120.6
C4-C5-C8: 120.3
C6-C5-C8: 119.1
C5-C6-O7: 112.9
C5-C8-C9: 119.7
C8-C9-O10: 124.3
C8-C9-C12: 120.3
O10-C9-C12: 115.4
C9-O10-C11: 116.9